Conformers of CC(=O)COC(=O)NCC1CC1, calculated (isolated molecules, atoms numbered as in the SMILES, hydrogens last, machine-learned potential, ±0.1 kcal/mol)

conformer  shape                                                                                     energy above the lowest (kcal/mol)
1          C1-C2-C4-O5 4°; C2-C4-O5-C6 78°; C4-O5-C6-O7 -1°; O5-C6-N8-C9 170°; C6-N8-C9-C10 -88°     0.00
2          C1-C2-C4-O5 170°; C2-C4-O5-C6 -70°; C4-O5-C6-O7 -9°; O5-C6-N8-C9 -168°; C6-N8-C9-C10 89°  0.01
3          C1-C2-C4-O5 -171°; C2-C4-O5-C6 70°; C4-O5-C6-O7 10°; O5-C6-N8-C9 171°; C6-N8-C9-C10 165°  0.39
4          C1-C2-C4-O5 -169°; C2-C4-O5-C6 71°; C4-O5-C6-O7 8°; O5-C6-N8-C9 -176°; C6-N8-C9-C10 93°   0.44
5          C1-C2-C4-O5 170°; C2-C4-O5-C6 -71°; C4-O5-C6-O7 -8°; O5-C6-N8-C9 172°; C6-N8-C9-C10 -91°  0.69